Computed positions (Å), a relaxed molecule. Atoms in no particular order

atom,x (Å),y (Å),z (Å)
C1,1.215,-1.053,0.548
O2,-0.786,3.049,1.314
C3,-1.851,2.376,-0.948
O4,-2.834,1.622,1.329
C5,-1.040,-0.728,0.800
C6,2.843,-2.094,-0.731
H7,-2.393,1.556,-1.410
C8,-0.587,0.560,0.705
S9,-1.579,1.999,0.754
S10,1.114,0.662,0.518
C11,0.011,-1.674,0.715
H12,-2.448,3.286,-0.961
F13,4.041,-2.617,-0.593
F14,2.900,-1.103,-1.615
O15,2.449,-1.658,0.497
H16,-0.893,2.544,-1.432
H17,-0.099,-2.743,0.782
H18,-2.083,-0.964,0.945
F19,2.020,-3.017,-1.217

Bonds of each atom but hydrogen, with their lengths:
C1: S10 1.718, C11 1.365, O15 1.375
O2: S9 1.430
C3: H7 1.086, S9 1.764, H12 1.088, H16 1.086
O4: S9 1.431
C5: C8 1.369, C11 1.417, H18 1.079
C6: F13 1.314, F14 1.329, O15 1.361, F19 1.329
C8: C5 1.369, S9 1.748, S10 1.714
S9: O2 1.430, C3 1.764, O4 1.431, C8 1.748
S10: C1 1.718, C8 1.714
C11: C1 1.365, C5 1.417, H17 1.077
F13: C6 1.314
F14: C6 1.329
O15: C1 1.375, C6 1.361
F19: C6 1.329

Double bonds: O2=S9, O4=S9
Aromatic bonds: C1:S10, C1:C11, C5:C8, C5:C11, C8:S10

SMILES: CS(=O)(=O)c1ccc(OC(F)(F)F)s1

Atoms in the order of the SMILES: C3, S9, O2, O4, C8, C5, C11, C1, O15, C6, F14, F13, F19, S10